Heats of reaction (computed, isolated molecules, 298.15 K, machine-learned potential, ±0.9 kcal/mol)

| reaction | heat of reaction (kcal/mol) | Gibbs energy of reaction (kcal/mol) |
| --- | --- | --- |
| Nc1cc(-c2ccc([N+](=O)[O-])cc2)no1 + ClCl → Nc1cc(-c2ccc([N+](=O)[O-])c(Cl)c2)no1 + Cl | -22.1 | -21.5 |
| Nc1cc(-c2ccc([N+](=O)[O-])cc2)no1 + O[N+](=O)[O-] → Nc1onc(-c2ccc([N+](=O)[O-])cc2)c1[N+](=O)[O-] + O | -28.9 | -27.0 |